Conformers (computed, isolated molecules, atoms numbered as in the SMILES, hydrogens last, ±0.4 kJ/mol):

CC#CC[C@@H](OC(C)=O)c1ccc(C#N)cc1

| conformer | shape | energy above the lowest (kJ/mol) |
| --- | --- | --- |
| 1 | C3-C4-C5-O6 180°; C4-C5-O6-C7 -83°; C5-O6-C7-C8 -179°; C4-C5-C10-C11 99° | 0.00 |
| 2 | C3-C4-C5-O6 178°; C4-C5-O6-C7 -84°; C5-O6-C7-C8 179°; C4-C5-C10-C11 95° | 0.07 |
| 3 | C3-C4-C5-O6 -58°; C4-C5-O6-C7 -78°; C5-O6-C7-C8 179°; C4-C5-C10-C11 -90° | 0.30 |
| 4 | C3-C4-C5-O6 64°; C4-C5-O6-C7 -159°; C5-O6-C7-C8 -179°; C4-C5-C10-C11 109° | 0.89 |

O=C(Oc1cnccn1)[C@@H]1CC[C@@H](Cl)NC1

| conformer | shape | energy above the lowest (kJ/mol) |
| --- | --- | --- |
| 1 | O1-C2-O3-C4 -10°; C2-O3-C4-C5 110°; O1-C2-C10-C11 117°; C2 on C10 axial; Cl14 on C13 axial | 0.00 |
| 2 | O1-C2-O3-C4 6°; C2-O3-C4-C5 -109°; O1-C2-C10-C11 112°; C2 on C10 axial; Cl14 on C13 axial | 2.60 |
| 3 | O1-C2-O3-C4 17°; C2-O3-C4-C5 -116°; O1-C2-C10-C11 -3°; C2 on C10 axial; Cl14 on C13 axial | 3.59 |
| 4 | O1-C2-O3-C4 1°; C2-O3-C4-C5 -59°; O1-C2-C10-C11 131° | 6.26 |
| 5 | O1-C2-O3-C4 4°; C2-O3-C4-C5 -67°; O1-C2-C10-C11 8° | 7.42 |

COC=C=CC[N+](=O)[O-]

| conformer | shape | energy above the lowest (kJ/mol) |
| --- | --- | --- |
| 1 | C1-O2-C3-C4 -2°; C4-C5-C6-N7 -105°; C5-C6-N7-O8 -85° | 0.00 |
| 2 | C1-O2-C3-C4 0°; C4-C5-C6-N7 120°; C5-C6-N7-O8 -118° | 2.74 |
| 3 | C1-O2-C3-C4 -173°; C4-C5-C6-N7 -119°; C5-C6-N7-O8 113° | 15.89 |
| 4 | C1-O2-C3-C4 166°; C4-C5-C6-N7 121°; C5-C6-N7-O8 62° | 17.15 |

CC(=O)C[C@@H]1NC(=O)[C@@H]1[Si](C)(C)C

| conformer | shape | energy above the lowest (kJ/mol) |
| --- | --- | --- |
| 1 | C1-C2-C4-C5 -176°; C2-C4-C5-N6 -65°; C7-C9-Si10-C11 78° | 0.00 |
| 2 | C1-C2-C4-C5 178°; C2-C4-C5-N6 -65°; C7-C9-Si10-C11 -39° | 0.13 |
| 3 | C1-C2-C4-C5 -178°; C2-C4-C5-N6 -179°; C7-C9-Si10-C11 -39° | 5.27 |

CC(=O)C[C@@H]1NC(=O)[C@H]1[Si](C)(C)C

| conformer | shape | energy above the lowest (kJ/mol) |
| --- | --- | --- |
| 1 | C1-C2-C4-C5 179°; C2-C4-C5-N6 -66°; C7-C9-Si10-C11 -75° | 0.00 |
| 2 | C1-C2-C4-C5 -168°; C2-C4-C5-N6 177°; C7-C9-Si10-C11 174° | 4.73 |

Nc1ccc(CNC(=O)CCl)cc1

| conformer | shape | energy above the lowest (kJ/mol) |
| --- | --- | --- |
| 1 | H14-N1-C2-C3 158°; C4-C5-C6-N7 104°; C5-C6-N7-C8 92°; C6-N7-C8-O9 4°; N7-C8-C10-Cl11 4° | 0.00 |
| 2 | H14-N1-C2-C3 -157°; C4-C5-C6-N7 101°; C5-C6-N7-C8 90°; C6-N7-C8-O9 4°; N7-C8-C10-Cl11 -1° | 0.18 |
| 3 | H14-N1-C2-C3 -28°; C4-C5-C6-N7 99°; C5-C6-N7-C8 91°; C6-N7-C8-O9 5°; N7-C8-C10-Cl11 7° | 0.20 |
| 4 | H14-N1-C2-C3 -157°; C4-C5-C6-N7 91°; C5-C6-N7-C8 179°; C6-N7-C8-O9 -1°; N7-C8-C10-Cl11 -2° | 2.10 |